**Reaction thermochemistry (calculated, gas phase, 298.15 K, ±0.7 kcal/mol)**

reaction	type	ΔH (kcal/mol)	ΔG (kcal/mol)
CC(=O)NN=CC=CC(C)(C)C + hydrogen ([H][H]) → CC(=O)NNCC=CC(C)(C)C	hydrogenation of the C=N bond	-13.3	-4.8
CC(=O)NN=CC=CC(C)(C)C + hydrogen chloride (Cl) → CC(=O)NN=CC(Cl)CC(C)(C)C	addition of hydrogen chloride to the C=C bond	-7.3	3.7
CC(=O)NN=CC=CC(C)(C)C + chlorine (ClCl) → CC(=O)NN=CC=CC(C)(C)CCl + hydrogen chloride (Cl)	chlorination of a saturated carbon	-27.3	-26.7
CC(=O)NN=CC=CC(C)(C)C + water (O) → CC(=O)NN=CC(O)CC(C)(C)C	addition of water to the C=C bond	-4.3	7.3
CC(=O)NN=CC=CC(C)(C)C + bromine (BrBr) → CC(=O)NN=CC(Br)C(Br)C(C)(C)C	addition of bromine to the C=C bond	-20.9	-8.7
CC(=O)NN=CC=CC(C)(C)C + hydrogen bromide (Br) → CC(=O)NN=CC(Br)CC(C)(C)C	addition of hydrogen bromide to the C=C bond	-11.0	0.2
CC(=O)NN=CC=CC(C)(C)C + methane (C) → isobutane (CC(C)C) + CC=CC=NNC(C)=O	exchange of groups with methane	4.5	2.2
CC(=O)NN=CC=CC(C)(C)C + 1,3-butadiene (C=CC=C) → CC(=O)NN=CC1CC=CCC1C(C)(C)C	Diels-Alder reaction with 1,3-butadiene	-29.3	-13.5